Computed conformers (isolated molecules, atoms numbered as in the SMILES, hydrogens last, ±0.004 eV):

CC(C)NC(=O)[C@]1(F)[C@@H](C(F)F)NCCCCC1(N)N:

| conformer | shape | relative energy (eV) |
| --- | --- | --- |
| 1 | C1-C2-N4-C5 -83°; C2-N4-C5-O6 1°; N4-C5-C7-F8 2°; C7-C9-C10-F11 67°; C17-C18-N19-H40 176°; hydrogen bond N19-H···O6 2.10 Å | 0.000 |
| 2 | C1-C2-N4-C5 -81°; C2-N4-C5-O6 5°; N4-C5-C7-F8 5°; C7-C9-C10-F11 -67°; C17-C18-N19-H40 49°; hydrogen bond N20-H···O6 2.04 Å | 0.103 |
| 3 | C1-C2-N4-C5 -152°; C2-N4-C5-O6 1°; N4-C5-C7-F8 6°; C7-C9-C10-F11 62°; C17-C18-N19-H40 176°; hydrogen bond N19-H···O6 2.05 Å | 0.185 |
| 4 | C1-C2-N4-C5 165°; C2-N4-C5-O6 -11°; N4-C5-C7-F8 -177°; C7-C9-C10-F11 80°; C17-C18-N19-H40 79°; hydrogen bond N4-H···N20 2.06 Å | 0.186 |
| 5 | C1-C2-N4-C5 -75°; C2-N4-C5-O6 -6°; N4-C5-C7-F8 6°; C7-C9-C10-F11 64°; C17-C18-N19-H40 62°; hydrogen bond N19-H···O6 2.05 Å | 0.200 |

CC#C[C@H](Br)CC(C)=O:

| conformer | shape | relative energy (eV) |
| --- | --- | --- |
| 1 | C3-C4-C6-C7 -170°; C4-C6-C7-C8 -148° | 0.000 |
| 2 | C3-C4-C6-C7 -70°; C4-C6-C7-C8 160° | 0.016 |
| 3 | C3-C4-C6-C7 -70°; C4-C6-C7-C8 158° | 0.017 |
| 4 | C3-C4-C6-C7 -58°; C4-C6-C7-C8 -47° | 0.063 |
| 5 | C3-C4-C6-C7 41°; C4-C6-C7-C8 57° | 0.096 |